**Geometry (computed, isolated molecules, Å, at the energy minimum)**

OCC/C=C\C=C\[C@@H]1CO1, C8H12O2:

Rotational constants (GHz): 3.067, 0.491, 0.452

22
C8H12O2
O -2.4718 1.0974 -0.3141
C 0.6122 -0.2908 0.1072
C 2.6865 0.8801 -0.5494
H 0.0217 -2.2684 -0.5263
H -3.8913 -0.2672 0.3364
H -2.0578 -2.4127 0.5761
C -3.1056 0.3846 0.7316
H -3.5768 1.1347 1.3632
H -1.9850 0.4597 -0.8439
C 1.7745 -0.2710 -0.5612
H 2.0881 -1.1277 -1.1486
C 3.5659 1.1599 -1.6881
H 3.5320 0.5031 -2.5485
H -2.6408 -0.8946 2.3848
C -2.1102 -0.4370 1.5477
C -1.4788 -1.5059 0.7099
H 0.3274 0.5811 0.6838
H 2.3980 1.7120 0.0832
H -1.3617 0.2368 1.9628
H 3.8830 2.1776 -1.8757
O 4.0893 0.5699 -0.5013
C -0.2990 -1.4216 0.0705

CC(=O)NN1CCC(S)CC1, C7H14N2OS:

Rotational constants (GHz): 1.822, 0.577, 0.529

25
C7H14N2OS
C -0.4867 0.4652 -2.4776
H -1.3866 -1.5003 -2.3984
O -1.0929 0.4968 1.9585
C 0.7795 1.0233 -0.3764
H 0.3818 -1.4854 -2.4530
H -1.3663 -0.7287 -0.0697
H -2.0228 1.2408 -0.7915
H -0.4550 -1.2473 4.0354
C -0.4439 -1.1088 -0.5160
C -0.0867 -0.1095 2.2837
C 0.7381 1.1582 -1.8876
N 0.8397 -0.5470 1.3861
H 0.7477 2.2134 -2.1569
H 1.7159 1.4251 0.0087
N 0.7337 -0.3965 -0.0021
H -0.0402 1.5821 0.0823
H 1.6299 0.6880 -2.3100
S -2.0481 1.3384 -2.1261
C -0.4968 -0.9928 -2.0283
C 0.2203 -0.4540 3.7205
H 0.0212 0.4201 4.3338
H -0.3365 -2.1534 -0.2259
H 1.2463 -0.7822 3.8732
H 1.6458 -1.0537 1.7037
H -0.4375 0.5082 -3.5663

OCCC[C@@H]1C[C@H](S)NCC[C@H]1Br, C9H18BrNOS:

Rotational constants (GHz): 0.468, 0.375, 0.226

31
C9H18BrNOS
C 1.2946 -0.5026 3.7658
H -0.5818 1.0953 0.4307
H -1.1275 0.7162 -3.7330
C 1.0932 0.0842 1.3168
H 1.7487 -0.7576 1.0783
S -1.9228 -1.9167 -2.4685
C -0.8712 1.1625 -2.7652
H 1.4999 -2.4233 3.5364
O 2.0838 -1.6628 3.5379
C 1.0082 1.0141 -1.0050
H 0.7350 -0.5980 4.7002
H -2.6584 -0.6517 -0.5726
H 1.2308 1.2545 -3.1175
H 1.7412 0.9511 1.4759
C 0.1813 0.3791 0.1265
C 0.5518 0.7505 -2.4299
H 2.0069 0.3125 3.8879
H -0.8421 -1.4931 0.4637
H -0.2603 0.6662 2.8847
H 0.1750 -1.4916 -0.9475
C 0.3514 -0.1994 2.6149
Br 1.1388 2.9517 -0.6992
H 0.6686 -0.3197 -2.6148
C -1.7863 -0.5577 -1.2157
H -0.9257 2.2464 -2.8657
H -0.3363 -1.0423 2.4952
H -3.1540 -1.6126 -2.8970
C -0.5280 -0.8779 -0.3789
H -2.7487 1.0503 -1.9737
N -1.8089 0.7873 -1.7163
H 2.0428 0.6852 -0.9145